Calculated enthalpies of homolysis (gas phase, 298.15 K, some bonds left out, from a machine-learned potential, ±1.9 kJ/mol)

CCC(C)CS:

| bond | radicals formed | enthalpy of homolysis (kJ/mol) |
| --- | --- | --- |
| C-C | methyl radical ([CH3]) + [CH2]C(C)CS | 374.5 |
| C-C | ethyl radical ([CH2]C) + C[CH]CS | 359.5 |
| C-C | CC[CH]CS + methyl radical ([CH3]) | 364.0 |
| C-C | C[CH]CC + [CH2]S | 342.1 |
| C-S | [CH2]C(C)CC + sulfanyl radical ([SH]) | 314.1 |
| C-H | [CH2]CC(C)CS + hydrogen atom ([H]) | 422.5 |
| C-H | C[CH]C(C)CS + hydrogen atom ([H]) | 412.8 |
| C-H | CC[C](C)CS + hydrogen atom ([H]) | 398.4 |
| C-H | [CH2]C(CC)CS + hydrogen atom ([H]) | 425.5 |
| C-H | CCC(C)[CH]S + hydrogen atom ([H]) | 392.1 |
| S-H | CCC(C)C[S] + hydrogen atom ([H]) | 362.4 |

COC#Cc1nnns1:

| bond | radicals formed | enthalpy of homolysis (kJ/mol) |
| --- | --- | --- |
| C-O | methoxy radical (C[O]) + [C]#Cc1nnns1 | 491.8 |
| C-C | [C]#COC + [c]1nnns1 | 562.1 |
| C-H | [CH2]OC#Cc1nnns1 + hydrogen atom ([H]) | 422.8 |

CC(CF)N(C)C:

| bond | radicals formed | enthalpy of homolysis (kJ/mol) |
| --- | --- | --- |
| C-C | methyl radical ([CH3]) + CN(C)[CH]CF | 326.8 |
| C-C | C[CH]N(C)C + [CH2]F | 343.7 |
| C-F | [CH2]C(C)N(C)C + fluorine atom ([F]) | 468.8 |
| C-N | C[CH]CF + C[N]C | 321.7 |
| C-N | C[N]C(C)CF + methyl radical ([CH3]) | 319.6 |
| C-H | [CH2]C(CF)N(C)C + hydrogen atom ([H]) | 424.3 |
| C-H | C[C](CF)N(C)C + hydrogen atom ([H]) | 372.8 |
| C-H | CC([CH]F)N(C)C + hydrogen atom ([H]) | 414.7 |
| C-H | [CH2]N(C)C(C)CF + hydrogen atom ([H]) | 381.4 |

C=CN1CCC(Br)C1:

| bond | radicals formed | enthalpy of homolysis (kJ/mol) |
| --- | --- | --- |
| C-N | vinyl radical ([CH]=C) + BrC1CC[N]C1 | 394.1 |
| C-Br | C=CN1C[CH]CC1 + bromine atom ([Br]) | 287.6 |
| C-H | [CH]=CN1CCC(Br)C1 + hydrogen atom ([H]) | 473.0 |
| C-H | C=[C]N1CCC(Br)C1 + hydrogen atom ([H]) | 446.4 |
| C-H | C=CN1[CH]CC(Br)C1 + hydrogen atom ([H]) | 376.2 |
| C-H | C=CN1C[CH]C(Br)C1 + hydrogen atom ([H]) | 400.2 |
| C-H | C=CN1CC[C](Br)C1 + hydrogen atom ([H]) | 404.8 |
| C-H | C=CN1[CH]C(Br)CC1 + hydrogen atom ([H]) | 347.7 |